Conformers (calculated, gas phase, atoms numbered as in the SMILES, hydrogens last, from a machine-learned potential, ±0.1 kcal/mol)

**CCO[C@H]1CCc2cc(/C=C/c3cnnc(CCO)c3)ccc21**

conformer: shape | energy above the lowest (kcal/mol)
- 1: C1-C2-O3-C4 -174°; C2-O3-C4-C5 179°; C8-C9-C10-C11 -2°; C10-C11-C12-C13 175°; N15-C16-C17-C18 -24°; hydrogen bond O19-H···N15 2.06 Å | 0.00
- 2: C1-C2-O3-C4 -179°; C2-O3-C4-C5 81°; C8-C9-C10-C11 7°; C10-C11-C12-C13 9°; N15-C16-C17-C18 -18°; hydrogen bond O19-H···N15 2.08 Å | 0.80
- 3: C1-C2-O3-C4 -180°; C2-O3-C4-C5 81°; C8-C9-C10-C11 -6°; C10-C11-C12-C13 171°; N15-C16-C17-C18 17°; hydrogen bond O19-H···N15 2.07 Å | 0.81
- 4: C1-C2-O3-C4 -163°; C2-O3-C4-C5 -58°; C8-C9-C10-C11 7°; C10-C11-C12-C13 -168°; N15-C16-C17-C18 -22°; hydrogen bond O19-H···N15 2.06 Å | 1.47
- 5: C1-C2-O3-C4 83°; C2-O3-C4-C5 83°; C8-C9-C10-C11 13°; C10-C11-C12-C13 -165°; N15-C16-C17-C18 -19°; hydrogen bond O19-H···N15 2.07 Å | 2.04

**CCO[C@H]1CCc2cc(/C=C\c3cnnc(CCO)c3)ccc21**

- 1: C1-C2-O3-C4 85°; C2-O3-C4-C5 84°; C8-C9-C10-C11 126°; C10-C11-C12-C13 142°; N15-C16-C17-C18 -121°; hydrogen bond O19-H···O3 1.91 Å | 0.00
- 2: C1-C2-O3-C4 -172°; C2-O3-C4-C5 179°; C8-C9-C10-C11 -49°; C10-C11-C12-C13 140°; N15-C16-C17-C18 -92° | 1.63
- 3: C1-C2-O3-C4 -172°; C2-O3-C4-C5 -56°; C8-C9-C10-C11 50°; C10-C11-C12-C13 -142°; N15-C16-C17-C18 54°; hydrogen bond O19-H···N15 2.02 Å | 1.78
- 4: C1-C2-O3-C4 179°; C2-O3-C4-C5 81°; C8-C9-C10-C11 135°; C10-C11-C12-C13 145°; N15-C16-C17-C18 14°; hydrogen bond O19-H···N15 2.08 Å | 2.19
- 5: C1-C2-O3-C4 177°; C2-O3-C4-C5 148°; C8-C9-C10-C11 -39°; C10-C11-C12-C13 -41°; N15-C16-C17-C18 23°; hydrogen bond O19-H···N15 2.05 Å | 3.13

**CCO[C@H]1CCc2ccc(/C=C(/c3onnc3O)C(C)C)cc2C1**

- 1: C1-C2-O3-C4 173°; C2-O3-C4-C5 68°; C9-C10-C11-C12 -139°; C11-C12-C13-O14 164°; N16-C17-O18-H38 3° | 0.00
- 2: C1-C2-O3-C4 -169°; C2-O3-C4-C5 172°; C9-C10-C11-C12 -139°; C11-C12-C13-O14 164°; N16-C17-O18-H38 4° | 0.06
- 3: C1-C2-O3-C4 176°; C2-O3-C4-C5 78°; C9-C10-C11-C12 -45°; C11-C12-C13-O14 -167°; N16-C17-O18-H38 -3° | 0.10
- 4: C1-C2-O3-C4 -173°; C2-O3-C4-C5 167°; C9-C10-C11-C12 -43°; C11-C12-C13-O14 -163°; N16-C17-O18-H38 -3° | 0.10
- 5: C1-C2-O3-C4 -172°; C2-O3-C4-C5 169°; C9-C10-C11-C12 -139°; C11-C12-C13-O14 -11°; N16-C17-O18-H38 1° | 0.96

**CCO[C@H]1CCc2ccc(/C=C(\c3onnc3O)C(C)C)cc2C1**

- 1: C1-C2-O3-C4 174°; C2-O3-C4-C5 77°; C9-C10-C11-C12 -133°; C11-C12-C13-O14 -144°; N16-C17-O18-H38 151° | 0.00
- 2: C1-C2-O3-C4 -61°; C2-O3-C4-C5 179°; C9-C10-C11-C12 -132°; C11-C12-C13-O14 -146°; N16-C17-O18-H38 154° | 0.83
- 3: C1-C2-O3-C4 83°; C2-O3-C4-C5 84°; C9-C10-C11-C12 -49°; C11-C12-C13-O14 145°; N16-C17-O18-H38 -154° | 1.19
- 4: C1-C2-O3-C4 179°; C2-O3-C4-C5 80°; C9-C10-C11-C12 -138°; C11-C12-C13-O14 -137°; N16-C17-O18-H38 -2° | 1.81
- 5: C1-C2-O3-C4 -174°; C2-O3-C4-C5 166°; C9-C10-C11-C12 -39°; C11-C12-C13-O14 -42°; N16-C17-O18-H38 2° | 2.84

**CCO[C@H]1CCc2ccccc21**

- 1: C1-C2-O3-C4 -177°; C2-O3-C4-C5 178° | 0.00
- 2: C1-C2-O3-C4 175°; C2-O3-C4-C5 70° | 0.32
- 3: C1-C2-O3-C4 -179°; C2-O3-C4-C5 81° | 0.86
- 4: C1-C2-O3-C4 -178°; C2-O3-C4-C5 -60° | 1.07
- 5: C1-C2-O3-C4 -163°; C2-O3-C4-C5 -58° | 1.43

**CCO[C@H]1CN(C(C)(C)C)C[C@H]2CCN[C@H]21**

- 1: C1-C2-O3-C4 173°; C2-O3-C4-C5 74°; C5-N6-C7-C8 -65°; O3 on C4 equatorial; C7 on N6 equatorial; C13 on C12 equatorial; N15 on C16 axial | 0.00
- 2: C1-C2-O3-C4 -178°; C2-O3-C4-C5 160°; C5-N6-C7-C8 179°; O3 on C4 equatorial; C7 on N6 equatorial; C13 on C12 equatorial; N15 on C16 axial | 0.41
- 3: C1-C2-O3-C4 -82°; C2-O3-C4-C5 151°; C5-N6-C7-C8 -60°; O3 on C4 equatorial; C7 on N6 equatorial; C13 on C12 equatorial; N15 on C16 axial | 1.47
- 4: C1-C2-O3-C4 -178°; C2-O3-C4-C5 84°; C5-N6-C7-C8 -164°; hydrogen bond N15-H···O3 2.20 Å | 3.03